## Calculated proton affinities (gas phase, 298.15 K, ±2 kJ/mol)

### CC(=O)NC=CCC(F)(F)F

ion formed,atom,proton affinity (kJ/mol)
CC(=[OH+])NC=CCC(F)(F)F,O,868

### Cc1nc2ccc(CO)cc2[nH]1

ion formed,atom,proton affinity (kJ/mol)
Cc1[nH]c2cc(CO)ccc2[nH+]1,N,980
Cc1nc2ccc(C[OH2+])cc2[nH]1,O,823